Computed conformers (isolated molecules, atoms numbered as in the SMILES, hydrogens last, machine-learned potential, ±0.004 eV)

C#CCCN(C)C(=O)C[N+](=O)[O-]:

| conformer | shape | relative energy (eV) |
| --- | --- | --- |
| 1 | C2-C3-C4-N5 -65°; C3-C4-N5-C6 94°; C4-N5-C7-O8 -6°; N5-C7-C9-N10 -63°; C7-C9-N10-O11 -32° | 0.000 |
| 2 | C2-C3-C4-N5 61°; C3-C4-N5-C6 75°; C4-N5-C7-O8 179°; N5-C7-C9-N10 -88°; C7-C9-N10-O11 -136° | 0.029 |
| 3 | C2-C3-C4-N5 -62°; C3-C4-N5-C6 98°; C4-N5-C7-O8 -2°; N5-C7-C9-N10 179°; C7-C9-N10-O11 -90° | 0.035 |
| 4 | C2-C3-C4-N5 61°; C3-C4-N5-C6 -100°; C4-N5-C7-O8 1°; N5-C7-C9-N10 -92°; C7-C9-N10-O11 40° | 0.036 |
| 5 | C2-C3-C4-N5 176°; C3-C4-N5-C6 -86°; C4-N5-C7-O8 5°; N5-C7-C9-N10 178°; C7-C9-N10-O11 -88° | 0.081 |

CCC/N=C(/CN)OC:

| conformer | shape | relative energy (eV) |
| --- | --- | --- |
| 1 | C1-C2-C3-N4 65°; C2-C3-N4-C5 -179°; N4-C5-C6-N7 -1°; C5-C6-N7-H19 55°; N4-C5-O8-C9 -179° | 0.000 |
| 2 | C1-C2-C3-N4 180°; C2-C3-N4-C5 180°; N4-C5-C6-N7 0°; C5-C6-N7-H19 -56°; N4-C5-O8-C9 -180° | 0.007 |
| 3 | C1-C2-C3-N4 67°; C2-C3-N4-C5 -108°; N4-C5-C6-N7 0°; C5-C6-N7-H19 55°; N4-C5-O8-C9 -177° | 0.016 |
| 4 | C1-C2-C3-N4 -61°; C2-C3-N4-C5 -88°; N4-C5-C6-N7 -1°; C5-C6-N7-H19 -57°; N4-C5-O8-C9 -177° | 0.032 |

CCC/N=C(\CN)OC:

| conformer | shape | relative energy (eV) |
| --- | --- | --- |
| 1 | C1-C2-C3-N4 64°; C2-C3-N4-C5 -151°; N4-C5-C6-N7 121°; C5-C6-N7-H19 54°; N4-C5-O8-C9 -2° | 0.000 |
| 2 | C1-C2-C3-N4 -175°; C2-C3-N4-C5 -98°; N4-C5-C6-N7 -96°; C5-C6-N7-H19 -58°; N4-C5-O8-C9 2° | 0.000 |
| 3 | C1-C2-C3-N4 64°; C2-C3-N4-C5 171°; N4-C5-C6-N7 -117°; C5-C6-N7-H19 -55°; N4-C5-O8-C9 1° | 0.007 |
| 4 | C1-C2-C3-N4 -60°; C2-C3-N4-C5 -85°; N4-C5-C6-N7 116°; C5-C6-N7-H19 59°; N4-C5-O8-C9 -2° | 0.032 |
| 5 | C1-C2-C3-N4 -176°; C2-C3-N4-C5 -98°; N4-C5-C6-N7 -85°; C5-C6-N7-H19 -178°; N4-C5-O8-C9 1° | 0.038 |

CC(=O)N[C@H]1NCC[C@H]([N+](=O)[O-])N1:

| conformer | shape | relative energy (eV) |
| --- | --- | --- |
| 1 | C1-C2-N4-C5 176°; C2-N4-C5-N6 -65°; C8-C9-N10-O11 -99°; N4 on C5 equatorial; N10 on C9 axial; hydrogen bond N13-H···O3 2.19 Å | 0.000 |
| 2 | C1-C2-N4-C5 169°; C2-N4-C5-N6 64°; C8-C9-N10-O11 -113°; N4 on C5 equatorial; N10 on C9 axial; hydrogen bond N6-H···O3 2.17 Å | 0.067 |
| 3 | C1-C2-N4-C5 171°; C2-N4-C5-N6 65°; C8-C9-N10-O11 17°; N4 on C5 axial; N10 on C9 equatorial; hydrogen bond N6-H···O3 2.26 Å | 0.084 |
| 4 | C1-C2-N4-C5 -172°; C2-N4-C5-N6 169°; C8-C9-N10-O11 21°; N4 on C5 axial; N10 on C9 equatorial | 0.098 |
| 5 | C1-C2-N4-C5 -172°; C2-N4-C5-N6 168°; C8-C9-N10-O11 22°; N4 on C5 axial; N10 on C9 equatorial | 0.107 |